# Geometry and vibrations of CC(=O)C[C@H]1C(=O)N[C@@H]1OC(C)=O, C8H11NO4 (calculated, gas phase, Å, at the energy minimum)

Vibrational wavenumbers, cm⁻¹: 35, 42, 51, 68, 91, 96, 106, 133, 149, 215, 254, 310, 354, 407, 464, 491, 529, 544, 606, 615, 681, 708, 765, 823, 854, 910, 931, 973, 993, 1019, 1023, 1075, 1079, 1105, 1136, 1170, 1182, 1213, 1228, 1282, 1299, 1334, 1385, 1390, 1402, 1412, 1431, 1459, 1475, 1480, 1486, 1487, 1775, 1795, 1863, 3027, 3045, 3067, 3079, 3115, 3120, 3124, 3143, 3166, 3184, 3630
Zero-point energy: 5.138 eV
Entropy at 298.15 K (vibrations below 60 cm^-1 counted as 60): 502.2 J/(mol K)
Rotational constants (GHz): 1.035, 0.539, 0.387

24
CC(=O)C[C@H]1C(=O)N[C@@H]1OC(C)=O
C -2.020 2.383 2.282
C -1.049 1.487 1.561
O 0.060 1.857 1.243
C -1.532 0.088 1.242
C -0.438 -0.802 0.700
C -0.948 -2.137 0.122
O -1.575 -3.070 0.543
N -0.463 -1.813 -1.121
C 0.053 -0.524 -0.732
O 1.470 -0.421 -0.789
C 1.962 -0.410 -2.046
C 3.449 -0.246 -2.048
O 1.261 -0.528 -3.020
H -2.977 2.403 1.761
H -2.206 1.985 3.280
H -1.614 3.386 2.359
H -1.973 -0.358 2.136
H -2.353 0.175 0.522
H 0.389 -0.908 1.396
H -0.537 -2.245 -2.027
H -0.385 0.322 -1.256
H 3.906 -1.074 -1.510
H 3.806 -0.221 -3.070
H 3.715 0.672 -1.529